Computed proton affinities (isolated molecules, 298.15 K, from a machine-learned potential, ±0.02 eV):

CC(=O)C1(N)N(C)CCN1C#N

ion formed: atom | proton affinity (eV)
- CC(=O)C1(N)N(C#N)CC[NH+]1C: N | 9.569
- CC(=O)C1([NH3+])N(C)CCN1C#N: N | 9.369
- CC(=O)C1(N)N(C)CCN1C#[NH+]: N | 9.023

CC(=O)C1(NC=O)CC1

- CC(=O)C1(NC=[OH+])CC1: O | 9.199

CC(=O)C1(O)CCON1

- CC(=O)C1(O)CCO[NH2+]1: N | 9.165
- CC(=O)C1([OH2+])CCON1: O | 8.285
- CC(=O)C1(O)CC[OH+]N1: O | 8.226

CC(=O)C1(O)SCC1O

- CC(=[OH+])C1(O)SCC1O: O | 8.752
- CC(=O)C1(O)[SH+]CC1O: S | 8.544
- CC(=O)C1([OH2+])SCC1O: O | 8.403

CC(=O)C1(P(C)C)C(Cl)COCCC1Br

- CC(=O)C1([PH+](C)C)C(Cl)COCCC1Br: P | 9.844
- CC(=[OH+])C1(P(C)C)C(Cl)COCCC1Br: O | 8.992

CC(=O)C1(Sc2cnc(N(C)C)c3cn[nH]c23)CCCN1

- CC(=O)C1(Sc2c[nH+]c(N(C)C)c3cn[nH]c23)CCCN1: N | 10.327
- CC(=O)C1(Sc2cnc(N(C)C)c3cn[nH]c23)CCC[NH2+]1: N | 10.063
- CC(=O)C1(Sc2cnc([NH+](C)C)c3cn[nH]c23)CCCN1: N | 9.790